# Enthalpies of homolysis (computed, isolated molecules, 298.15 K, machine-learned potential, ±0.5 kcal/mol)

## c1cnc2sncc2c1

bond  radicals formed        enthalpy of homolysis (kcal/mol)
C-H   [c]1cnc2sncc2c1 + [H]  114.2
C-H   [c]1ccc2cnsc2n1 + [H]  108.0
C-H   [c]1nsc2ncccc12 + [H]  109.2
C-H   [c]1ccnc2sncc12 + [H]  112.2

## c1cnc2snnc2n1

bond  radicals formed        enthalpy of homolysis (kcal/mol)
C-H   [c]1cnc2snnc2n1 + [H]  108.5
C-H   [c]1cnc2nnsc2n1 + [H]  108.8

## c1cnnnc1

bond  radicals formed   enthalpy of homolysis (kcal/mol)
C-H   [c]1cnnnc1 + [H]  111.2
C-H   [c]1ccnnn1 + [H]  107.3

## c1n[nH]c2c1CC2

bond  radicals formed          enthalpy of homolysis (kcal/mol)
C-H   [c]1n[nH]c2c1CC2 + [H]   116.3
N-H   C1=N[N]C2=C1CC2 + [H]    104.3
C-H   [CH]1Cc2[nH]ncc21 + [H]  96.4
C-H   [CH]1Cc2cn[nH]c21 + [H]  93.1

## c1n[nH]c2c1OCC2

bond  radicals formed           enthalpy of homolysis (kcal/mol)
C-H   [c]1n[nH]c2c1OCC2 + [H]   118.2
N-H   C1=N[N]C2=C1OCC2 + [H]    92.5
C-H   [CH]1Cc2[nH]ncc2O1 + [H]  94.3
C-H   [CH]1COc2cn[nH]c21 + [H]  83.3

## c1nc2c([nH]1)CCN2

bond  radicals formed            enthalpy of homolysis (kcal/mol)
C-H   [c]1nc2c([nH]1)CCN2 + [H]  116.4
N-H   C1=NC2=C(CCN2)[N]1 + [H]   75.7
C-H   [CH]1CNc2nc[nH]c21 + [H]   81.4
C-H   [CH]1Cc2[nH]cnc2N1 + [H]   91.0
N-H   c1nc2c([nH]1)CC[N]2 + [H]  80.1

## c1nc2c([nH]1)NC2

bond  radicals formed           enthalpy of homolysis (kcal/mol)
C-H   [c]1nc2c([nH]1)NC2 + [H]  115.0
N-H   C1=NC2=C([N]1)NC2 + [H]   80.8
N-H   c1nc2c([nH]1)[N]C2 + [H]  81.4
C-H   [CH]1Nc2[nH]cnc21 + [H]   94.5

## c1nc2c([nH]1)OCC2

bond  radicals formed            enthalpy of homolysis (kcal/mol)
C-H   [c]1nc2c([nH]1)OCC2 + [H]  116.5
N-H   C1=NC2=C([N]1)OCC2 + [H]   78.2
C-H   [CH]1Cc2nc[nH]c2O1 + [H]   95.6
C-H   [CH]1COc2[nH]cnc21 + [H]   86.9